**Computed conformers (isolated molecules, atoms numbered as in the SMILES, hydrogens last, machine-learned potential, ±0.4 kJ/mol)**

**COc1ccnc2c(S(C)(=O)=O)c([C@@H](C)[C@@H]3C[C@H](O)N3)c(N)cc12**

| conformer | shape | ΔE (kJ/mol) |
| --- | --- | --- |
| 1 | C1-O2-C3-C4 0°; C7-C8-S9-C10 -22°; C8-C13-C14-C15 121°; C13-C14-C16-C17 28°; C17-C18-O19-H41 -50°; hydrogen bond N22-H···N20 1.90 Å | 0.00 |
| 2 | C1-O2-C3-C4 0°; C7-C8-S9-C10 41°; C8-C13-C14-C15 -37°; C13-C14-C16-C17 162°; C17-C18-O19-H41 -55°; hydrogen bond N22-H···N20 2.04 Å | 6.64 |
| 3 | C1-O2-C3-C4 0°; C7-C8-S9-C10 73°; C8-C13-C14-C15 109°; C13-C14-C16-C17 133°; C17-C18-O19-H41 -44°; hydrogen bond O19-H···O12 1.96 Å | 17.28 |
| 4 | C1-O2-C3-C4 0°; C7-C8-S9-C10 5°; C8-C13-C14-C15 108°; C13-C14-C16-C17 -105°; C17-C18-O19-H41 -67° | 19.10 |
| 5 | C1-O2-C3-C4 -95°; C7-C8-S9-C10 68°; C8-C13-C14-C15 127°; C13-C14-C16-C17 32°; C17-C18-O19-H41 -48°; hydrogen bond N22-H···N20 1.93 Å | 23.37 |

**COc1ccnc2c1[C@@H](C(=O)O)[C@H]2C**

| conformer | shape | ΔE (kJ/mol) |
| --- | --- | --- |
| 1 | C1-O2-C3-C4 178°; C8-C9-C10-O11 3°; C9-C10-O12-H21 -177° | 0.00 |
| 2 | C1-O2-C3-C4 -178°; C8-C9-C10-O11 -169°; C9-C10-O12-H21 176° | 3.67 |
| 3 | C1-O2-C3-C4 2°; C8-C9-C10-O11 -172°; C9-C10-O12-H21 178° | 7.05 |
| 4 | C1-O2-C3-C4 -178°; C8-C9-C10-O11 -163°; C9-C10-O12-H21 -2° | 14.94 |
| 5 | C1-O2-C3-C4 1°; C8-C9-C10-O11 148°; C9-C10-O12-H21 1° | 15.43 |

**COc1ccnc2c1[C@@H](/C=N\c1ccccc1)CCC2**

| conformer | shape | ΔE (kJ/mol) |
| --- | --- | --- |
| 1 | C1-O2-C3-C4 2°; C8-C9-C10-N11 -146°; C10-N11-C12-C13 -104° | 0.00 |
| 2 | C1-O2-C3-C4 1°; C8-C9-C10-N11 -148°; C10-N11-C12-C13 -104° | 0.84 |
| 3 | C1-O2-C3-C4 2°; C8-C9-C10-N11 -2°; C10-N11-C12-C13 74° | 3.05 |
| 4 | C1-O2-C3-C4 3°; C8-C9-C10-N11 64°; C10-N11-C12-C13 -78° | 8.51 |

**COc1ccnc2c1CS2**

| conformer | shape | ΔE (kJ/mol) |
| --- | --- | --- |
| 1 | C1-O2-C3-C4 0° | 0.00 |
| 2 | C1-O2-C3-C4 179° | 0.26 |

**COc1ccncc1C#C[C@@H]1COc2ccccc2C1**

| conformer | shape | ΔE (kJ/mol) |
| --- | --- | --- |
| 1 | C1-O2-C3-C4 -1° | 0.00 |
| 2 | C1-O2-C3-C4 -1° | 0.02 |
| 3 | C1-O2-C3-C4 1° | 5.06 |
| 4 | C1-O2-C3-C4 114° | 8.47 |
| 5 | C1-O2-C3-C4 -155° | 12.88 |

**COc1ccncc1SCCO**

| conformer | shape | ΔE (kJ/mol) |
| --- | --- | --- |
| 1 | C1-O2-C3-C4 -3°; C7-C8-S9-C10 91°; C8-S9-C10-C11 64°; S9-C10-C11-O12 57°; C10-C11-O12-H23 -62° | 0.00 |
| 2 | C1-O2-C3-C4 -3°; C7-C8-S9-C10 -117°; C8-S9-C10-C11 68°; S9-C10-C11-O12 60°; C10-C11-O12-H23 -51° | 3.62 |
| 3 | C1-O2-C3-C4 -2°; C7-C8-S9-C10 86°; C8-S9-C10-C11 98°; S9-C10-C11-O12 -63°; C10-C11-O12-H23 59° | 4.65 |
| 4 | C1-O2-C3-C4 -2°; C7-C8-S9-C10 -116°; C8-S9-C10-C11 68°; S9-C10-C11-O12 -179°; C10-C11-O12-H23 179° | 11.95 |
| 5 | C1-O2-C3-C4 1°; C7-C8-S9-C10 118°; C8-S9-C10-C11 -66°; S9-C10-C11-O12 179°; C10-C11-O12-H23 69° | 12.01 |